Calculated conformers (isolated molecules, atoms numbered as in the SMILES, hydrogens last, machine-learned potential, ±0.1 kcal/mol)

N/C=C\[C@H]1CO1

conformer: shape | energy above the lowest (kcal/mol)
1: H7-N1-C2-C3 -22°; C2-C3-C4-C5 -52°; hydrogen bond N1-H···O6 2.08 Å | 0.00
2: H7-N1-C2-C3 20°; C2-C3-C4-C5 -84°; hydrogen bond N1-H···O6 2.08 Å | 0.58
3: H7-N1-C2-C3 -18°; C2-C3-C4-C5 64° | 2.88

N/C=C\CC(=O)O

1: H8-N1-C2-C3 166°; C2-C3-C4-C5 -73°; C3-C4-C5-O6 82°; C4-C5-O7-H14 176°; hydrogen bond N1-H···O6 2.13 Å | 0.00
2: H8-N1-C2-C3 0°; C2-C3-C4-C5 -68°; C3-C4-C5-O6 90°; C4-C5-O7-H14 176°; hydrogen bond N1-H···O6 2.21 Å | 1.29
3: H8-N1-C2-C3 -155°; C2-C3-C4-C5 177°; C3-C4-C5-O6 2°; C4-C5-O7-H14 -180° | 2.43

N/C=C/CF

1: H6-N1-C2-C3 -19°; C2-C3-C4-F5 -111° | 0.00
2: H6-N1-C2-C3 -19°; C2-C3-C4-F5 -4° | 1.90